## Computed tautomeric equilibria (isolated molecules, 298.15 K, from a machine-learned potential, ±0.02 eV)

| tautomer A | tautomer B | ΔH (A to B) (eV) | ΔG (A to B) (eV) | B at equilibrium (%) |
| --- | --- | --- | --- | --- |
| C=C(O)C1C=C([N+](=O)[O-])N=N1 | CC(=O)c1cc([N+](=O)[O-])n[nH]1 | -1.995 | -2.006 | >99 |
| CC(=O)C1=CC([N+](=O)[O-])N=N1 | CC(=O)c1cc([N+](=O)[O-])n[nH]1 | -1.464 | -1.446 | >99 |
| C=C(O)C1=CC([N+](=O)[O-])N=N1 | CC(=O)c1cc([N+](=O)[O-])n[nH]1 | -1.790 | -1.800 | >99 |
| C=C(O)c1cc([N+](=O)[O-])n[nH]1 | CC(=O)c1cc([N+](=O)[O-])n[nH]1 | -0.513 | -0.534 | >99 |
| COC(=O)CC(N)C=C(C)O | COC(=O)CC(N)CC(C)=O | -0.295 | -0.340 | >99 |
| COC(O)=CC(N)C=C(C)O | COC(=O)CC(N)CC(C)=O | -1.523 | -1.535 | >99 |
| C=C(O)CC(N)CC(=O)OC | COC(=O)CC(N)CC(C)=O | -0.395 | -0.442 | >99 |
| COC(O)=CC(N)CC(C)=O | COC(=O)CC(N)CC(C)=O | -0.978 | -1.010 | >99 |
| C[Si](C)(C)C=C(O)ON=CCO | C[Si](C)(C)CC(=O)ON=CCO | -0.932 | -0.944 | >99 |
| CC(O)=NC(C)(C)CCO | CC(=O)NC(C)(C)CCO | -0.669 | -0.650 | >99 |
| C=C(O)NC(C)(C)CCO | CC(=O)NC(C)(C)CCO | -1.149 | -1.173 | >99 |
| O=CC(O)NCC1CC1 | O=C(CO)NCC1CC1 | -0.860 | -0.862 | >99 |
| OCC(O)=NCC1CC1 | O=C(CO)NCC1CC1 | -0.651 | -0.659 | >99 |
| OC=C(O)NCC1CC1 | O=C(CO)NCC1CC1 | -1.157 | -1.171 | >99 |
| OC(=CCc1ccccc1)OCCl | O=C(CCc1ccccc1)OCCl | -1.095 | -1.085 | >99 |